## Calculated vibrations of CC(=O)Nc1ccc(NC(C)=O)[nH]1, C8H11N3O2 (isolated molecules, harmonic)

Vibrational wavenumbers, cm⁻¹: 33, 41, 42, 58, 87, 89, 109, 193, 270, 308, 333, 357, 383, 417, 467, 469, 561, 594, 606, 609, 644, 648, 708, 765, 787, 789, 801, 958, 977, 1004, 1013, 1032, 1037, 1057, 1058, 1063, 1200, 1238, 1263, 1277, 1323, 1405, 1407, 1442, 1478, 1478, 1486, 1502, 1508, 1518, 1532, 1642, 1661, 1733, 1748, 3058, 3059, 3144, 3144, 3149, 3149, 3248, 3261, 3570, 3665, 3666
Zero-point energy: 120.5 kcal/mol
Entropy at 298.15 K (vibrations below 60 cm^-1 counted as 60): 485.5 J/(mol K)
Rotational constants (GHz): 1.472, 0.471, 0.358